Computed heats of reaction (gas phase, 298.15 K, ±3 kJ/mol):

reaction,ΔH (kJ/mol)
CC1CCC(=O)C(N)C1 + hydroxylamine (NO) = CC1CCC(=NO)C(N)C1 + water (O),-42.8
CC1CCC(=O)C(N)C1 + hydrogen ([H][H]) = CC1CCC(O)C(N)C1,-72.0
CC1CCC(=O)C(S)C1 + chlorine (ClCl) = CC1CCC(=O)C(S)C1Cl + hydrogen chloride (Cl),-123.4
CC1CCC(=O)C(S)C1 + hydroxylamine (NO) = CC1CCC(=NO)C(S)C1 + water (O),-47.8
CCC1CCC(=O)CC1 + methylamine (CN) = CCC1CCC(=NC)CC1 + water (O),-0.6
CCC1CCC(=O)CC1 + methanol (CO) = CCC1CCC(O)(OC)CC1,-44.9
COC1CCCCC1=O + hydrogen ([H][H]) = COC1CCCCC1O,-76.3
COC1CCCCC1=O + chlorine (ClCl) = COC1C(=O)CCCC1Cl + hydrogen chloride (Cl),-125.3